# Electron affinities of radicals, computed (isolated molecules, 298.15 K, ±2 kJ/mol)

radical: anion, electron affinity (kJ/mol)
[CH2]S(=O)C=CC=CNC(C)=O: [CH2-]S(=O)C=CC=CNC(C)=O, 209
[CH2]C(=O)NC=CC=CS(C)=O: [CH2-]C(=O)NC=CC=CS(C)=O, 230
CC(=O)[N]C=CC=CS(C)=O: CC(=O)[N-]C=CC=CS(C)=O, 269